**Reaction thermochemistry (calculated, gas phase, 298.15 K, from a machine-learned potential, ±0.03 eV)**

reaction: type, ΔH (eV), ΔG (eV)
Fc1cnsc1 + O[N+](=O)[O-] (nitric acid) → O=[N+]([O-])c1sncc1F + O (water): nitration of the aromatic ring with nitric acid, -0.830, -0.782
Fc1cnsc1 + ClCl (chlorine) → Fc1cnsc1Cl + Cl (hydrogen chloride): chlorination of the aromatic ring, -1.015, -1.000
Fc1cnsc1 + O[N+](=O)[O-] (nitric acid) → O=[N+]([O-])c1nscc1F + O (water): nitration of the aromatic ring with nitric acid, -0.906, -0.852
Fc1cnsc1 + ClCl (chlorine) → Fc1csnc1Cl + Cl (hydrogen chloride): chlorination of the aromatic ring, -1.189, -1.169
CC(=O)c1ncc([N+](=O)[O-])cn1 + CN (methylamine) → CN=C(C)c1ncc([N+](=O)[O-])cn1 + O (water): imine formation with methylamine, -0.118, -0.060
CC(=O)c1ncc([N+](=O)[O-])cn1 + O[N+](=O)[O-] (nitric acid) → CC(=O)c1ncc([N+](=O)[O-])c([N+](=O)[O-])n1 + O (water): nitration of the aromatic ring with nitric acid, -0.760, -0.695
CC(=O)c1ncc([N+](=O)[O-])cn1 + [H][H] (hydrogen) → CC(O)c1ncc([N+](=O)[O-])cn1: hydrogenation of the C=O bond, -0.888, -0.495
CC(=O)c1ncc([N+](=O)[O-])cn1 + NO (hydroxylamine) → CC(=NO)c1ncc([N+](=O)[O-])cn1 + O (water): oxime formation, -0.546, -0.439